## Computed enthalpies of homolysis of C=C(C)COC=CS(C)(=O)=O (gas phase, 298.15 K, from a machine-learned potential, ±0.5 kcal/mol)

bond: radicals formed, enthalpy of homolysis (kcal/mol)
C-H: C=C(C)COC=[C]S(C)(=O)=O + [H] (hydrogen atom), 112.7
C-H: [CH]=C(C)COC=CS(C)(=O)=O + [H] (hydrogen atom), 112.2
C-H: C=C(C)CO[C]=CS(C)(=O)=O + [H] (hydrogen atom), 109.3
C-H: [CH2]S(=O)(=O)C=COCC(=C)C + [H] (hydrogen atom), 103.9
C-O: C=C(C)C[O] + [CH]=CS(C)(=O)=O, 103.4
C-C: C=[C]COC=CS(C)(=O)=O + [CH3] (methyl radical), 101.4
C-C: C=[C]C + [CH2]OC=CS(C)(=O)=O, 98.3
C-H: [CH2]C(=C)COC=CS(C)(=O)=O + [H] (hydrogen atom), 89.0
C-H: C=C(C)[CH]OC=CS(C)(=O)=O + [H] (hydrogen atom), 86.1
C-S: [CH]=COCC(=C)C + C[S](=O)=O, 85.3
C-S: C=C(C)COC=C[S](=O)=O + [CH3] (methyl radical), 72.1
C-O: [CH2]C(=C)C + CS(=O)(=O)C=C[O], 58.6